Calculated conformers of C=C[C@H](OC(=O)CBr)C(F)(F)F (isolated molecules, atoms numbered as in the SMILES, hydrogens last, ±0.4 kJ/mol)

conformer	shape	relative energy (kJ/mol)
1	C1-C2-C3-O4 -5°; C2-C3-O4-C5 119°; C3-O4-C5-O6 1°; O4-C5-C7-Br8 76°; C2-C3-C9-F10 -179°	0.0
2	C1-C2-C3-O4 -126°; C2-C3-O4-C5 130°; C3-O4-C5-O6 3°; O4-C5-C7-Br8 81°; C2-C3-C9-F10 -65°	1.7
3	C1-C2-C3-O4 -127°; C2-C3-O4-C5 136°; C3-O4-C5-O6 -5°; O4-C5-C7-Br8 -77°; C2-C3-C9-F10 -65°	2.8
4	C1-C2-C3-O4 -126°; C2-C3-O4-C5 131°; C3-O4-C5-O6 -3°; O4-C5-C7-Br8 174°; C2-C3-C9-F10 55°	4.4
5	C1-C2-C3-O4 -5°; C2-C3-O4-C5 126°; C3-O4-C5-O6 -4°; O4-C5-C7-Br8 172°; C2-C3-C9-F10 -179°	5.2